## Deprotonation enthalpies (computed, isolated molecules, 298.15 K, machine-learned potential, ±2 kJ/mol)

### NC1CCN(C(=O)CO)CC1

| ion formed | atom | deprotonation enthalpy (kJ/mol) |
| --- | --- | --- |
| NC1CCN(C(=O)C[O-])CC1 | O | 1540.2 |
| NC1CCN(C(=O)[CH-]O)CC1 | C | 1554.5 |
| [NH-]C1CCN(C(=O)CO)CC1 | N | 1594.1 |

### O=CC1CCCC(S)N1

| ion formed | atom | deprotonation enthalpy (kJ/mol) |
| --- | --- | --- |
| O=CC1CCCC([S-])N1 | S | 1438.3 |
| O=C[C-]1CCCC(S)N1 | C | 1488.4 |

### C=CCc1ccc(CC(C)=O)s1

| ion formed | atom | deprotonation enthalpy (kJ/mol) |
| --- | --- | --- |
| C=CCc1ccc([CH-]C(C)=O)s1 | C | 1470.2 |
| C=CCc1ccc(CC([CH2-])=O)s1 | C | 1515.5 |